# Geometry and vibrations of [SiH3]/C=C/C=C/C=C\C1CC1, C9H14Si (computed, isolated molecules, Å, at the energy minimum)

Vibrational wavenumbers, cm⁻¹: 41, 55, 75, 81, 131, 147, 213, 228, 238, 277, 330, 427, 448, 518, 646, 651, 680, 746, 776, 817, 818, 827, 846, 897, 940, 948, 954, 967, 976, 986, 999, 1036, 1056, 1084, 1108, 1129, 1145, 1151, 1206, 1208, 1228, 1257, 1302, 1321, 1334, 1380, 1449, 1473, 1514, 1603, 1657, 1678, 2241, 2245, 2251, 3118, 3129, 3138, 3141, 3143, 3144, 3148, 3162, 3174, 3230, 3243
Zero-point energy: 123.7 kcal/mol
Entropy at 298.15 K (vibrations below 60 cm^-1 counted as 60): 458.2 J/(mol K)
Rotational constants (GHz): 3.252, 0.317, 0.294

24
[SiH3]/C=C/C=C/C=C\C1CC1 C9H14Si
Si -4.02 0.19 -3.02
C -2.59 -0.79 -2.37
C -1.80 -0.36 -1.38
C -0.67 -1.09 -0.85
C 0.12 -0.63 0.15
C 1.25 -1.37 0.67
C 2.07 -0.94 1.64
C 2.00 0.37 2.34
C 1.98 1.66 1.57
C 3.21 1.26 2.34
H -5.29 -0.56 -2.87
H -3.85 0.49 -4.46
H -4.10 1.45 -2.26
H -2.36 -1.77 -2.80
H -1.99 0.61 -0.92
H -0.45 -2.06 -1.29
H -0.11 0.34 0.58
H 1.42 -2.34 0.24
H 2.86 -1.61 1.96
H 1.43 0.36 3.26
H 2.03 1.59 0.49
H 1.38 2.47 1.95
H 4.06 0.93 1.77
H 3.44 1.80 3.25